Deprotonation enthalpies of CSC1CC(=O)N(C=O)C1 (computed, gas phase, 298.15 K, ±2 kJ/mol):

ion formed	atom	deprotonation enthalpy (kJ/mol)
CSC1[CH-]C(=O)N(C=O)C1	C	1460